# Computed geometry and vibrations (isolated molecules, Å, at the energy minimum)

## CCc1cc(-c2ccccc2)oc1C(N)=O, C13H13NO2

Harmonic vibrations (cm^-1): 9, 44, 64, 65, 92, 93, 152, 164, 179, 228, 262, 294, 301, 384, 405, 430, 452, 498, 554, 568, 626, 639, 672, 676, 687, 701, 740, 772, 783, 795, 833, 854, 929, 948, 978, 988, 1005, 1016, 1047, 1053, 1080, 1087, 1096, 1102, 1150, 1174, 1199, 1201, 1224, 1291, 1306, 1332, 1356, 1365, 1391, 1409, 1442, 1485, 1489, 1504, 1514, 1521, 1585, 1614, 1631, 1653, 1665, 1743, 3040, 3052, 3107, 3122, 3133, 3183, 3189, 3199, 3207, 3213, 3253, 3616, 3759
Zero-point energy: 6.364 eV
Entropy at 298.15 K (vibrations below 60 cm^-1 counted as 60): 517.1 J/(mol K)
Rotational constants (GHz): 1.122, 0.290, 0.236

29
C13H13NO2
H 2.7793 -0.5058 -1.3572
C -2.7364 1.0084 1.0170
H 3.9139 -2.5571 -2.0970
C 0.2950 -0.2868 -0.3651
C -0.1049 3.5956 1.8697
H -0.6931 -2.7943 -0.3308
H 0.2376 3.7358 -0.2582
H 0.4469 -4.8504 -1.0717
C 2.2551 -3.8409 -1.6348
H 0.8886 3.2279 2.1252
H 1.6148 1.4231 -0.6817
C -1.3882 0.8561 0.4577
H -1.4605 3.6210 0.2050
H -0.8270 3.1438 2.5473
C 2.9059 -2.6126 -1.7116
H -4.3831 -0.0811 1.4933
C -0.4613 3.2507 0.4246
O -0.9672 -0.4050 0.1256
C 2.2658 -1.4551 -1.2946
N -3.4628 -0.1350 1.0997
C -0.4196 1.7766 0.1819
C 0.6716 1.0256 -0.3483
C 0.9610 -1.5079 -0.7942
O -3.1577 2.0964 1.3743
H -0.1202 4.6738 2.0223
C 0.3141 -2.7439 -0.7173
C 0.9593 -3.9009 -1.1354
H -3.0820 -1.0163 0.8153
H 2.7548 -4.7416 -1.9609

## CCC(C)(C)N(C)C, C7H17N

Harmonic vibrations (cm^-1): 63, 104, 197, 210, 224, 242, 268, 281, 303, 354, 370, 407, 433, 472, 485, 536, 690, 787, 843, 923, 939, 997, 1010, 1023, 1071, 1074, 1087, 1119, 1181, 1206, 1212, 1236, 1287, 1312, 1340, 1376, 1396, 1414, 1414, 1441, 1472, 1483, 1491, 1497, 1499, 1504, 1508, 1513, 1520, 1523, 1527, 1530, 2950, 2957, 3034, 3037, 3042, 3046, 3070, 3079, 3082, 3108, 3113, 3114, 3117, 3127, 3130, 3134, 3141
Zero-point energy: 6.365 eV
Entropy at 298.15 K (vibrations below 60 cm^-1 counted as 60): 404.6 J/(mol K)
Rotational constants (GHz): 2.315, 1.723, 1.491

25
C7H17N
H 0.1688 -0.8379 -2.3139
H -1.0851 2.1530 0.6958
H 2.7836 1.0773 -0.4725
H -2.1477 1.7110 -0.6313
H -2.3151 -0.6177 0.2629
N 0.8675 0.5179 0.0832
C -1.8958 1.4882 0.4046
H 2.0089 1.3110 1.6221
H -0.6145 0.7227 -2.0424
H -1.3407 -0.1846 1.6366
C -0.2518 -0.4011 -0.2192
H -1.5384 -0.7804 -1.9044
C -1.4945 0.0308 0.5777
H 2.5112 -0.6590 -0.6348
H 0.4268 0.7372 2.1270
H 0.1956 -1.9977 1.2021
C -0.5722 -0.3140 -1.7122
C 1.2720 0.5218 1.4784
C 2.0423 0.3295 -0.7505
H -2.7696 1.7174 1.0138
H -0.7801 -2.4967 -0.1751
H 1.8024 0.4772 -1.7994
H 1.7283 -0.4237 1.8060
C 0.0529 -1.8630 0.1302
H 0.9451 -2.2192 -0.3845

## C=C[C@H](N/C=C/C1CCC1)SC, C10H17NS

Harmonic vibrations (cm^-1): 34, 40, 64, 78, 108, 116, 136, 155, 196, 227, 240, 256, 335, 381, 412, 437, 528, 578, 611, 654, 690, 733, 783, 794, 805, 834, 912, 936, 941, 947, 968, 981, 984, 992, 995, 1021, 1030, 1038, 1102, 1160, 1200, 1201, 1216, 1237, 1254, 1255, 1263, 1274, 1282, 1296, 1322, 1326, 1347, 1354, 1380, 1451, 1466, 1481, 1484, 1491, 1495, 1517, 1683, 1720, 2984, 3047, 3050, 3051, 3056, 3067, 3112, 3115, 3115, 3131, 3144, 3151, 3154, 3174, 3179, 3246, 3551
Zero-point energy: 6.854 eV
Entropy at 298.15 K (vibrations below 60 cm^-1 counted as 60): 500.2 J/(mol K)
Rotational constants (GHz): 1.722, 0.298, 0.280

29
C10H17NS
H 0.7840 -0.1744 3.8233
H 0.5266 2.8616 4.1705
C 0.9989 0.8396 3.4836
H -1.4734 2.5406 2.6756
H 1.8898 -1.3236 -1.7334
H 1.2270 -2.7167 -3.5778
N -0.0701 -0.8928 -1.0335
H -0.9416 -0.2978 -4.3174
C 0.2610 0.0850 -0.0923
H 2.0751 0.9993 3.4959
H -1.5761 -2.4538 -2.3562
H 0.7360 0.9601 -0.5194
H -0.9976 -3.6806 -3.6126
C -0.0243 0.0261 1.2137
C -0.9224 1.6758 3.0393
H -0.3812 -1.7543 -0.6070
C -0.5975 0.5507 -3.7308
H 0.7207 1.9670 1.6452
S 1.0970 0.3085 -3.1788
C 0.0877 1.8652 4.1904
H -0.5898 1.4436 -4.3513
H -1.6255 0.8731 3.2655
C 0.8712 -1.1505 -2.1023
C -0.7730 -2.8470 -2.9637
H -0.4979 -0.8657 1.6182
C 0.2394 1.1353 2.1645
C 0.4518 -2.3216 -2.9340
H -0.2437 1.6430 5.2017
H -1.2521 0.7040 -2.8769

## O=C(O[C@]12CCC[C@@H]1CC2)n1cncn1, C10H13N3O2

Harmonic vibrations (cm^-1): 39, 53, 86, 106, 140, 176, 214, 226, 266, 316, 376, 414, 481, 508, 554, 619, 634, 672, 682, 752, 783, 796, 811, 854, 861, 874, 898, 900, 916, 918, 947, 962, 999, 1008, 1012, 1049, 1060, 1131, 1143, 1159, 1186, 1193, 1202, 1213, 1232, 1242, 1258, 1261, 1276, 1287, 1310, 1312, 1322, 1324, 1345, 1407, 1424, 1450, 1485, 1490, 1503, 1504, 1517, 1559, 1810, 3026, 3070, 3078, 3083, 3087, 3093, 3114, 3133, 3141, 3149, 3161, 3274, 3288
Zero-point energy: 6.274 eV
Entropy at 298.15 K (vibrations below 60 cm^-1 counted as 60): 462.0 J/(mol K)
Rotational constants (GHz): 1.254, 0.398, 0.380

28
C10H13N3O2
H -0.4614 1.4012 1.7760
H 1.8980 0.0069 3.0148
N -1.9846 -1.3073 -0.9210
H -4.9529 -0.7081 -0.1926
H 1.5535 3.1083 -1.1192
H 1.4079 -1.7622 0.8405
C 0.6222 1.3929 1.8678
C -4.0178 -1.0951 -0.5567
H -0.0288 2.2911 -1.1000
C 1.0294 2.1887 -0.8767
C -0.5838 -1.1180 -0.9165
C 1.1845 0.2037 -0.1139
C -2.6410 -2.3229 -1.5389
H -2.1234 -3.0760 -2.1050
H 2.6919 0.8900 -1.5431
N -3.9286 -2.2216 -1.3311
H 2.3688 1.6943 0.6978
H 0.9157 2.1311 2.6102
N -2.8777 -0.5051 -0.2784
H 1.1759 0.4338 -2.3565
H 0.3131 -0.6412 2.6448
C 1.7172 -0.7262 0.9507
C 1.2964 1.5658 0.5200
C 1.1314 -0.0471 2.2441
C 1.6086 0.8496 -1.4515
H 2.8056 -0.6935 0.9502
O 0.1412 -1.8782 -1.4987
O -0.2612 -0.0547 -0.2171